**Electron affinities of radicals (computed, gas phase, 298.15 K, machine-learned potential, ±0.5 kcal/mol)**

{"radical": "FC(F)C1C=C[N]C=C1", "anion": "FC(F)C1C=C[N-]C=C1", "electron_affinity_kcal_per_mol": 42.3}
{"radical": "FC1C=C[N]C=C1", "anion": "FC1C=C[N-]C=C1", "electron_affinity_kcal_per_mol": 54.3}
{"radical": "FCC1C=C[N]C=C1", "anion": "FCC1C=C[N-]C=C1", "electron_affinity_kcal_per_mol": 37.8}
{"radical": "N#C[CH]C1C=CNC=C1", "anion": "N#C[CH-]C1C=CNC=C1", "electron_affinity_kcal_per_mol": 34.4}
{"radical": "N#CCC1C=C[N]C=C1", "anion": "N#CCC1C=C[N-]C=C1", "electron_affinity_kcal_per_mol": 44.9}
{"radical": "[NH]CC1C=CNC=C1", "anion": "[NH-]CC1C=CNC=C1", "electron_affinity_kcal_per_mol": 17.3}
{"radical": "NCC1C=C[N]C=C1", "anion": "NCC1C=C[N-]C=C1", "electron_affinity_kcal_per_mol": 37.4}
{"radical": "[O]CCC1C=CNC=C1", "anion": "[O-]CCC1C=CNC=C1", "electron_affinity_kcal_per_mol": 42.5}
{"radical": "OCCC1C=C[N]C=C1", "anion": "OCCC1C=C[N-]C=C1", "electron_affinity_kcal_per_mol": 39.0}